**Conformers, computed (gas phase, atoms numbered as in the SMILES, hydrogens last, ±0.4 kJ/mol)**

N[C@H]1CCO1:

| conformer | shape | ΔE (kJ/mol) |
| --- | --- | --- |
| 1 | H6-N1-C2-C3 -177° | 0.0 |
| 2 | H6-N1-C2-C3 73° | 20.0 |

C#C[C@H](O)NC(=O)c1ccccc1:

| conformer | shape | ΔE (kJ/mol) |
| --- | --- | --- |
| 1 | C2-C3-O4-H16 173°; C2-C3-N5-C6 -177°; C3-N5-C6-O7 4°; N5-C6-C8-C9 -17°; hydrogen bond O4-H···O7 2.20 Å | 0.0 |
| 2 | C2-C3-O4-H16 174°; C2-C3-N5-C6 -176°; C3-N5-C6-O7 3°; N5-C6-C8-C9 19°; hydrogen bond O4-H···O7 2.21 Å | 2.6 |
| 3 | C2-C3-O4-H16 -62°; C2-C3-N5-C6 72°; C3-N5-C6-O7 -3°; N5-C6-C8-C9 -157°; hydrogen bond O4-H···O7 2.09 Å | 7.6 |
| 4 | C2-C3-O4-H16 52°; C2-C3-N5-C6 -147°; C3-N5-C6-O7 8°; N5-C6-C8-C9 -23° | 14.1 |
| 5 | C2-C3-O4-H16 -52°; C2-C3-N5-C6 -133°; C3-N5-C6-O7 161°; N5-C6-C8-C9 -38° | 21.7 |

CCc1cnc(NC)c(Br)c1:

| conformer | shape | ΔE (kJ/mol) |
| --- | --- | --- |
| 1 | C1-C2-C3-C4 -106°; N5-C6-N7-C8 10° | 0.0 |
| 2 | C1-C2-C3-C4 -97°; N5-C6-N7-C8 120° | 22.7 |
| 3 | C1-C2-C3-C4 -98°; N5-C6-N7-C8 -122° | 23.0 |